## Conformers (computed, isolated molecules, atoms numbered as in the SMILES, hydrogens last, ±0.004 eV)

### COC[Si](C)(C)c1ccccc1

{"conformer": "1", "shape": "C1-O2-C3-Si4 -180°; O2-C3-Si4-C5 -59°; C3-Si4-C7-C8 74°", "delta_e_ev": 0.000}
{"conformer": "2", "shape": "C1-O2-C3-Si4 -179°; O2-C3-Si4-C5 -173°; C3-Si4-C7-C8 -48°", "delta_e_ev": 0.004}
{"conformer": "3", "shape": "C1-O2-C3-Si4 -180°; O2-C3-Si4-C5 61°; C3-Si4-C7-C8 -180°", "delta_e_ev": 0.028}
{"conformer": "4", "shape": "C1-O2-C3-Si4 -90°; O2-C3-Si4-C5 -173°; C3-Si4-C7-C8 68°", "delta_e_ev": 0.088}
{"conformer": "5", "shape": "C1-O2-C3-Si4 99°; O2-C3-Si4-C5 -60°; C3-Si4-C7-C8 79°", "delta_e_ev": 0.107}

### COC[Si](C)(C)c1ccccc1C(F)F

{"conformer": "1", "shape": "C1-O2-C3-Si4 -178°; O2-C3-Si4-C5 -59°; C3-Si4-C7-C8 108°; C11-C12-C13-F14 86°", "delta_e_ev": 0.000}
{"conformer": "2", "shape": "C1-O2-C3-Si4 -177°; O2-C3-Si4-C5 168°; C3-Si4-C7-C8 26°; C11-C12-C13-F14 127°", "delta_e_ev": 0.035}
{"conformer": "3", "shape": "C1-O2-C3-Si4 -179°; O2-C3-Si4-C5 61°; C3-Si4-C7-C8 96°; C11-C12-C13-F14 -6°", "delta_e_ev": 0.041}
{"conformer": "4", "shape": "C1-O2-C3-Si4 178°; O2-C3-Si4-C5 53°; C3-Si4-C7-C8 24°; C11-C12-C13-F14 125°", "delta_e_ev": 0.053}
{"conformer": "5", "shape": "C1-O2-C3-Si4 -178°; O2-C3-Si4-C5 -179°; C3-Si4-C7-C8 -21°; C11-C12-C13-F14 -9°", "delta_e_ev": 0.055}

### COC[Si](C)(C)c1cnoc1CCF

{"conformer": "1", "shape": "C1-O2-C3-Si4 -179°; O2-C3-Si4-C5 -180°; C3-Si4-C7-C8 38°; O10-C11-C12-C13 95°; C11-C12-C13-F14 67°", "delta_e_ev": 0.000}
{"conformer": "2", "shape": "C1-O2-C3-Si4 -179°; O2-C3-Si4-C5 51°; C3-Si4-C7-C8 -165°; O10-C11-C12-C13 76°; C11-C12-C13-F14 68°", "delta_e_ev": 0.004}
{"conformer": "3", "shape": "C1-O2-C3-Si4 -178°; O2-C3-Si4-C5 -178°; C3-Si4-C7-C8 112°; O10-C11-C12-C13 76°; C11-C12-C13-F14 180°", "delta_e_ev": 0.010}
{"conformer": "4", "shape": "C1-O2-C3-Si4 -180°; O2-C3-Si4-C5 -63°; C3-Si4-C7-C8 117°; O10-C11-C12-C13 -68°; C11-C12-C13-F14 -66°", "delta_e_ev": 0.035}
{"conformer": "5", "shape": "C1-O2-C3-Si4 179°; O2-C3-Si4-C5 -179°; C3-Si4-C7-C8 -22°; O10-C11-C12-C13 71°; C11-C12-C13-F14 66°", "delta_e_ev": 0.039}

### COC[Si](C)(C)c1ncnc(C=O)n1

{"conformer": "1", "shape": "C1-O2-C3-Si4 174°; O2-C3-Si4-C5 -178°; C3-Si4-C7-N8 131°; N10-C11-C12-O13 -179°", "delta_e_ev": 0.000}
{"conformer": "2", "shape": "C1-O2-C3-Si4 180°; O2-C3-Si4-C5 64°; C3-Si4-C7-N8 161°; N10-C11-C12-O13 180°", "delta_e_ev": 0.010}
{"conformer": "3", "shape": "C1-O2-C3-Si4 -176°; O2-C3-Si4-C5 178°; C3-Si4-C7-N8 56°; N10-C11-C12-O13 2°", "delta_e_ev": 0.015}
{"conformer": "4", "shape": "C1-O2-C3-Si4 180°; O2-C3-Si4-C5 62°; C3-Si4-C7-N8 1°; N10-C11-C12-O13 0°", "delta_e_ev": 0.019}
{"conformer": "5", "shape": "C1-O2-C3-Si4 180°; O2-C3-Si4-C5 64°; C3-Si4-C7-N8 57°; N10-C11-C12-O13 -180°", "delta_e_ev": 0.020}

### COC[Si@@](C)(CB(O)O)n1cccc1

{"conformer": "1", "shape": "C1-O2-C3-Si4 175°; O2-C3-Si4-C5 -80°; C3-Si4-C6-B7 40°; Si4-C6-B7-O8 115°; C6-B7-O8-H25 -179°; hydrogen bond O9-H···O2 1.88 Å", "delta_e_ev": 0.000}
{"conformer": "2", "shape": "C1-O2-C3-Si4 -180°; O2-C3-Si4-C5 -74°; C3-Si4-C6-B7 -61°; Si4-C6-B7-O8 119°; C6-B7-O8-H25 -3°", "delta_e_ev": 0.184}
{"conformer": "3", "shape": "C1-O2-C3-Si4 -169°; O2-C3-Si4-C5 -57°; C3-Si4-C6-B7 -47°; Si4-C6-B7-O8 101°; C6-B7-O8-H25 -177°", "delta_e_ev": 0.274}
{"conformer": "4", "shape": "C1-O2-C3-Si4 178°; O2-C3-Si4-C5 46°; C3-Si4-C6-B7 65°; Si4-C6-B7-O8 115°; C6-B7-O8-H25 -175°", "delta_e_ev": 0.281}
{"conformer": "5", "shape": "C1-O2-C3-Si4 179°; O2-C3-Si4-C5 -67°; C3-Si4-C6-B7 155°; Si4-C6-B7-O8 71°; C6-B7-O8-H25 -177°", "delta_e_ev": 0.294}

### COC[Si@@](C)(CBr)c1nnc(/C(=N\C2CCCCC2)[N+](=O)[O-])o1

{"conformer": "1", "shape": "C1-O2-C3-Si4 177°; O2-C3-Si4-C5 59°; C3-Si4-C6-Br7 -63°; C3-Si4-C8-N9 151°; N10-C11-C12-N13 -34°; N13 on C14 equatorial", "delta_e_ev": 0.000}
{"conformer": "2", "shape": "C1-O2-C3-Si4 179°; O2-C3-Si4-C5 -67°; C3-Si4-C6-Br7 177°; C3-Si4-C8-N9 -62°; N10-C11-C12-N13 -43°; N13 on C14 axial", "delta_e_ev": 0.035}
{"conformer": "3", "shape": "C1-O2-C3-Si4 -174°; O2-C3-Si4-C5 -178°; C3-Si4-C6-Br7 175°; C3-Si4-C8-N9 96°; N10-C11-C12-N13 40°; N13 on C14 axial", "delta_e_ev": 0.043}
{"conformer": "4", "shape": "C1-O2-C3-Si4 177°; O2-C3-Si4-C5 -70°; C3-Si4-C6-Br7 175°; C3-Si4-C8-N9 103°; N10-C11-C12-N13 153°; N13 on C14 equatorial", "delta_e_ev": 0.097}
{"conformer": "5", "shape": "C1-O2-C3-Si4 172°; O2-C3-Si4-C5 47°; C3-Si4-C6-Br7 172°; C3-Si4-C8-N9 -37°; N10-C11-C12-N13 -151°; N13 on C14 axial", "delta_e_ev": 0.153}